**Bond lengths and angles of CC(=O)Nc1ncc2cc[nH]c2n1 (calculated, gas phase, atoms numbered as in the SMILES, hydrogens last)**

bond: length (Å)
- C1-C2: 1.500
- C2=O3: 1.215
- C2-N4: 1.386
- N4-C5: 1.385
- C5:N6: 1.351
- N6:C7: 1.326
- C7:C8: 1.392
- C8:C9: 1.434
- C9:C10: 1.363
- C10:N11: 1.387
- N11:C12: 1.359
- C12:N13: 1.331
- N13:C5: 1.326
- C12:C8: 1.407

angle: value (degrees)
- C1-C2-O3: 122.4
- C1-C2-N4: 119.6
- O3-C2-N4: 118.0
- C2-N4-C5: 133.1
- N4-C5-N6: 112.3
- N4-C5-N13: 120.1
- N6-C5-N13: 127.6
- C5-N6-C7: 117.5
- N6-C7-C8: 121.4
- C7-C8-C9: 138.3
- C7-C8-C12: 114.5
- C9-C8-C12: 107.2
- C8-C9-C10: 106.3
- C9-C10-N11: 109.7